Heats of reaction, computed (isolated molecules, 298.15 K, ±0.8 kcal/mol)

| reaction | reaction enthalpy (kcal/mol) |
| --- | --- |
| CC(=O)Oc1cc(S)cc(C2CC2)c1 + [H][H] (hydrogen) → CCCc1cc(S)cc(OC(C)=O)c1 | -35.5 |
| CC(=O)Oc1cc(S)cc(S)c1 + ClCl (chlorine) → CC(=O)Oc1cc(S)c(Cl)c(S)c1 + Cl (hydrogen chloride) | -28.3 |
| CC(=O)Oc1cc([N+](=O)[O-])cc(C(C)(C)C)c1 + O[N+](=O)[O-] (nitric acid) → CC(=O)Oc1cc([N+](=O)[O-])c([N+](=O)[O-])c(C(C)(C)C)c1 + O (water) | -14.6 |
| CC(=O)Oc1cc([N+](=O)[O-])cc(C(F)(F)F)c1 + ClCl (chlorine) → O=C(CCl)Oc1cc([N+](=O)[O-])cc(C(F)(F)F)c1 + Cl (hydrogen chloride) | -21.7 |
| CC(=O)c1cc(C#N)cc(C2CC2)c1 + [H][H] (hydrogen) → CCCc1cc(C#N)cc(C(C)=O)c1 | -35.5 |
| CC(=O)c1cc(C#N)cc([N+](=O)[O-])c1 + ClCl (chlorine) → N#Cc1cc(C(=O)CCl)cc([N+](=O)[O-])c1 + Cl (hydrogen chloride) | -23.2 |
| CC(=O)c1cc(C(=O)O)cc(C2CC2)c1 + CN (methylamine) → CN=C(C)c1cc(C(=O)O)cc(C2CC2)c1 + O (water) | -0.2 |
| CC(=O)c1cc(C(C)=O)cc(C2CC2)c1 + O[N+](=O)[O-] (nitric acid) → CC(=O)c1cc(C(C)=O)c([N+](=O)[O-])c(C2CC2)c1 + O (water) | -21.9 |
| CC(=O)c1cc(C(C)C)cc(C(C)(C)C)c1 + O[N+](=O)[O-] (nitric acid) → CC(=O)c1cc(C(C)C)c([N+](=O)[O-])c(C(C)(C)C)c1 + O (water) | -23.1 |
| CC(=O)c1cc(C=O)cc(CN)c1 + CO (methanol) → COC(C)(O)c1cc(C=O)cc(CN)c1 | -6.8 |
| CC(=O)c1cc(CO)cc(C(N)=O)c1 → CC(=O)c1cc(C=O)cc(C(N)=O)c1 + [H][H] (hydrogen) | 14.5 |
| CC(=O)c1cc(F)cc(Br)c1 + Cl (hydrogen chloride) → CC(=O)c1cc(F)cc(Cl)c1 + Br (hydrogen bromide) | 1.1 |